**Calculated electron affinities of radicals (gas phase, 298.15 K, machine-learned potential, ±1.9 kJ/mol)**

| radical | anion | electron affinity (kJ/mol) |
| --- | --- | --- |
| CC=C[CH]S(C)(=O)=O | CC=C[CH-]S(C)(=O)=O | 192.3 |
| [CH2]S(=O)(=O)CC=CC | [CH2-]S(=O)(=O)CC=CC | 217.4 |
| O=C[CH]CC1CCC1 | O=C[CH-]CC1CCC1 | 172.2 |
| [NH]CCSCC(F)(F)F | [NH-]CCSCC(F)(F)F | 141.2 |
| [NH]CN1CCCO1 | [NH-]CN1CCCO1 | 118.7 |